Conformers of O=S(=O)(N[C@@H]1C[C@H]2CNN[C@@H]2N1)c1cccc(CO)c1 (computed, gas phase, atoms numbered as in the SMILES, hydrogens last, ±0.1 kcal/mol):

conformer: shape | energy above the lowest (kcal/mol)
1: O1-S2-N4-C5 -49°; S2-N4-C5-C6 57°; O1-S2-C13-C14 -173°; C16-C17-C18-O19 -74°; C17-C18-O19-H37 -46° | 0.00
2: O1-S2-N4-C5 -158°; S2-N4-C5-C6 -99°; O1-S2-C13-C14 -35°; C16-C17-C18-O19 157°; C17-C18-O19-H37 -63° | 1.63
3: O1-S2-N4-C5 -156°; S2-N4-C5-C6 -159°; O1-S2-C13-C14 -28°; C16-C17-C18-O19 -152°; C17-C18-O19-H37 -170° | 1.89
4: O1-S2-N4-C5 -156°; S2-N4-C5-C6 -133°; O1-S2-C13-C14 -38°; C16-C17-C18-O19 -38°; C17-C18-O19-H37 -61° | 2.14
5: O1-S2-N4-C5 32°; S2-N4-C5-C6 -77°; O1-S2-C13-C14 1°; C16-C17-C18-O19 160°; C17-C18-O19-H37 -63° | 2.29